Bond lengths and angles, computed (gas phase, atoms numbered as in the SMILES, hydrogens last):

C=C(Cc1ccccc1)[C@@H]1CO1:

bond: length (Å)
- C1=C2: 1.333
- C2-C3: 1.505
- C3-C4: 1.512
- C4:C5: 1.392
- C5:C6: 1.393
- C6:C7: 1.389
- C7:C8: 1.393
- C8:C9: 1.389
- C2-C10: 1.486
- C10-C11: 1.466
- C11-O12: 1.430
- C9:C4: 1.396
- O12-C10: 1.422
- C1-H13: 1.080
- C1-H14: 1.081
- C3-H15: 1.091
- C3-H16: 1.093
- C5-H17: 1.083
- C6-H18: 1.081
- C7-H19: 1.081
- C8-H20: 1.081
- C9-H21: 1.083
- C10-H22: 1.087
- C11-H23: 1.082
- C11-H24: 1.082

angle: value (degrees)
- C1-C2-C3: 123.5
- C1-C2-C10: 121.5
- C3-C2-C10: 115.0
- C2-C3-C4: 112.0
- C3-C4-C5: 121.2
- C3-C4-C9: 120.0
- C5-C4-C9: 118.7
- C4-C5-C6: 120.8
- C5-C6-C7: 120.1
- C6-C7-C8: 119.6
- C7-C8-C9: 120.1
- C8-C9-C4: 120.7
- C2-C10-C11: 121.5
- C2-C10-O12: 117.6

C=C(N)[C@@H]1CO1:

bond: length (Å)
- C1=C2: 1.339
- C2-N3: 1.392
- C2-C4: 1.483
- C4-C5: 1.464
- C5-O6: 1.432
- O6-C4: 1.435
- C1-H7: 1.080
- C1-H8: 1.079
- N3-H9: 1.009
- N3-H10: 1.006
- C4-H11: 1.082
- C5-H12: 1.082
- C5-H13: 1.082

angle: value (degrees)
- C1-C2-N3: 125.5
- C1-C2-C4: 120.5
- N3-C2-C4: 113.9
- C2-C4-C5: 121.4
- C2-C4-O6: 115.9
- C5-C4-O6: 59.2
- C4-C5-O6: 59.4
- C5-O6-C4: 61.4

C=C(SC)[C@@H]1CO1:

bond: length (Å)
- C1=C2: 1.335
- C2-S3: 1.762
- S3-C4: 1.807
- C2-C5: 1.486
- C5-C6: 1.467
- C6-O7: 1.428
- O7-C5: 1.422
- C1-H8: 1.081
- C1-H9: 1.080
- C4-H10: 1.087
- C4-H11: 1.087
- C4-H12: 1.087
- C5-H13: 1.085
- C6-H14: 1.083
- C6-H15: 1.083

angle: value (degrees)
- C1-C2-S3: 120.9
- C1-C2-C5: 122.3
- S3-C2-C5: 116.5
- C2-S3-C4: 101.0
- C2-C5-C6: 121.0
- C2-C5-O7: 116.6
- C6-C5-O7: 59.2
- C5-C6-O7: 58.8
- C6-O7-C5: 61.9

C=C(c1ccc(C#N)cc1)[C@@H]1CO1:

bond: length (Å)
- C1=C2: 1.337
- C2-C3: 1.477
- C3:C4: 1.399
- C4:C5: 1.384
- C5:C6: 1.397
- C6-C7: 1.434
- C7#N8: 1.158
- C6:C9: 1.394
- C9:C10: 1.387
- C2-C11: 1.489
- C11-C12: 1.469
- C12-O13: 1.427
- C10:C3: 1.398
- O13-C11: 1.420
- C1-H14: 1.080
- C1-H15: 1.080
- C4-H16: 1.080
- C5-H17: 1.080
- C9-H18: 1.080
- C10-H19: 1.081
- C11-H20: 1.085
- C12-H21: 1.082
- C12-H22: 1.083

angle: value (degrees)
- C1-C2-C3: 123.1
- C1-C2-C11: 120.6
- C3-C2-C11: 116.3
- C2-C3-C4: 121.1
- C2-C3-C10: 120.3
- C4-C3-C10: 118.5
- C3-C4-C5: 121.0
- C4-C5-C6: 119.8
- C5-C6-C7: 120.0
- C5-C6-C9: 120.0
- C7-C6-C9: 120.0
- C6-C7-N8: 179.9
- C6-C9-C10: 119.7
- C9-C10-C3: 121.0

C=C(c1ccc(Cl)cc1)[C@@H]1CO1:

bond: length (Å)
- C1=C2: 1.337
- C2-C3: 1.480
- C3:C4: 1.398
- C4:C5: 1.388
- C5:C6: 1.388
- C6-Cl7: 1.731
- C6:C8: 1.388
- C8:C9: 1.389
- C2-C10: 1.489
- C10-C11: 1.467
- C11-O12: 1.430
- C9:C3: 1.398
- O12-C10: 1.421
- C1-H13: 1.080
- C1-H14: 1.080
- C4-H15: 1.081
- C5-H16: 1.080
- C8-H17: 1.080
- C9-H18: 1.081
- C10-H19: 1.084
- C11-H20: 1.083
- C11-H21: 1.082

angle: value (degrees)
- C1-C2-C3: 122.4
- C1-C2-C10: 120.7
- C3-C2-C10: 116.9
- C2-C3-C4: 120.3
- C2-C3-C9: 121.5
- C4-C3-C9: 118.3
- C3-C4-C5: 121.2
- C4-C5-C6: 119.2
- C5-C6-Cl7: 119.5
- C5-C6-C8: 120.9
- Cl7-C6-C8: 119.5
- C6-C8-C9: 119.3
- C8-C9-C3: 121.1
- C2-C10-C11: 120.6